Vibrations (computed, gas phase, harmonic)

C=C[C@H](OC/C=C/N)OC(C)=O, C8H13NO3

Frequencies (harmonic, cm-1): 22, 64, 81, 93, 100, 110, 140, 172, 200, 248, 281, 322, 356, 381, 407, 419, 522, 554, 574, 605, 643, 663, 694, 820, 924, 934, 954, 965, 970, 989, 1005, 1013, 1038, 1065, 1074, 1133, 1166, 1211, 1239, 1280, 1304, 1313, 1336, 1363, 1376, 1390, 1410, 1424, 1479, 1486, 1490, 1496, 1657, 1704, 1736, 1786, 3027, 3056, 3088, 3094, 3140, 3149, 3154, 3177, 3179, 3185, 3243, 3562, 3667
Zero-point energy: 130.0 kcal/mol
Entropy at 298.15 K (vibrations below 60 cm^-1 counted as 60): 485.3 J/(mol K)
Rotational constants (GHz): 1.404, 0.657, 0.509

Cl[C@H]1CCN(Cl)C1, C4H7Cl2N

Frequencies (harmonic, cm-1): 45, 161, 248, 340, 372, 420, 584, 606, 656, 766, 853, 936, 942, 954, 998, 1043, 1081, 1130, 1202, 1238, 1262, 1283, 1318, 1326, 1349, 1365, 1482, 1488, 1502, 3061, 3070, 3087, 3134, 3144, 3156, 3162
Zero-point energy: 69.7 kcal/mol
Entropy at 298.15 K (vibrations below 60 cm^-1 counted as 60): 351.5 J/(mol K)
Rotational constants (GHz): 4.234, 1.009, 0.948

C#C[C@H](OC(F)(F)F)c1ccccc1, C10H7F3O

Frequencies (harmonic, cm-1): 15, 25, 55, 90, 119, 170, 210, 273, 308, 387, 406, 411, 456, 496, 546, 621, 623, 638, 651, 663, 685, 695, 707, 776, 846, 857, 895, 933, 989, 1008, 1010, 1020, 1050, 1061, 1104, 1175, 1190, 1200, 1223, 1267, 1296, 1315, 1347, 1372, 1387, 1493, 1534, 1640, 1655, 2187, 3080, 3177, 3185, 3194, 3203, 3212, 3464
Zero-point energy: 92.3 kcal/mol
Entropy at 298.15 K (vibrations below 60 cm^-1 counted as 60): 462.8 J/(mol K)
Rotational constants (GHz): 1.019, 0.500, 0.407

COc1ccc(/C=C(\C)CC(=O)O)cc1, C12H14O3

Frequencies (harmonic, cm-1): 32, 36, 41, 66, 86, 113, 168, 193, 220, 245, 272, 278, 334, 374, 399, 426, 442, 485, 522, 530, 537, 604, 642, 656, 675, 727, 785, 818, 829, 849, 858, 891, 913, 957, 966, 978, 1031, 1048, 1061, 1083, 1127, 1156, 1183, 1196, 1208, 1214, 1221, 1249, 1288, 1313, 1336, 1342, 1385, 1407, 1423, 1448, 1456, 1480, 1497, 1501, 1507, 1518, 1553, 1621, 1662, 1713, 1818, 3022, 3032, 3040, 3090, 3093, 3096, 3131, 3136, 3159, 3175, 3195, 3206, 3220, 3772
Zero-point energy: 149.2 kcal/mol
Entropy at 298.15 K (vibrations below 60 cm^-1 counted as 60): 511.6 J/(mol K)
Rotational constants (GHz): 1.985, 0.211, 0.200

O=C(NC[N+](=O)[O-])[C@H](CCO)C(F)(F)F, C6H9F3N2O4

Frequencies (harmonic, cm-1): 35, 47, 56, 64, 82, 94, 137, 147, 192, 223, 255, 270, 306, 315, 340, 359, 414, 468, 519, 544, 562, 576, 650, 693, 706, 741, 783, 835, 893, 899, 928, 960, 1060, 1094, 1109, 1118, 1126, 1180, 1204, 1222, 1249, 1266, 1301, 1314, 1321, 1329, 1359, 1402, 1408, 1434, 1457, 1467, 1495, 1531, 1586, 1630, 1790, 3028, 3068, 3076, 3086, 3124, 3125, 3196, 3533, 3863
Zero-point energy: 109.6 kcal/mol
Entropy at 298.15 K (vibrations below 60 cm^-1 counted as 60): 520.9 J/(mol K)
Rotational constants (GHz): 0.909, 0.381, 0.313

O=C(O)c1nocc1/N=N/[C@]1(O)C[C@@H](Cl)CC[C@H]1F, C10H11ClFN3O4

Frequencies (harmonic, cm-1): 10, 28, 44, 76, 96, 109, 113, 170, 197, 202, 223, 238, 257, 296, 308, 348, 362, 385, 403, 414, 443, 462, 494, 544, 584, 590, 608, 616, 672, 712, 719, 770, 787, 795, 852, 864, 902, 912, 916, 923, 933, 976, 980, 1030, 1073, 1128, 1138, 1146, 1155, 1168, 1191, 1211, 1242, 1258, 1266, 1298, 1300, 1326, 1352, 1366, 1372, 1382, 1387, 1402, 1438, 1458, 1479, 1483, 1504, 1522, 1576, 1628, 1819, 3057, 3061, 3066, 3074, 3104, 3109, 3119, 3131, 3281, 3700, 3757
Zero-point energy: 138.5 kcal/mol
Entropy at 298.15 K (vibrations below 60 cm^-1 counted as 60): 554.9 J/(mol K)
Rotational constants (GHz): 0.519, 0.230, 0.189